**Conformers (calculated, isolated molecules, atoms numbered as in the SMILES, hydrogens last, from a machine-learned potential, ±0.004 eV)**

NC[C@H]1C[C@H](C(F)(F)F)[C@@H]2CCCC[C@H]12:

conformer	shape	ΔE (eV)
1	H16-N1-C2-C3 176°; N1-C2-C3-C4 -178°; C4-C5-C6-F7 68°	0.000
2	H16-N1-C2-C3 63°; N1-C2-C3-C4 60°; C4-C5-C6-F7 -57°	0.017
3	H16-N1-C2-C3 176°; N1-C2-C3-C4 179°; C4-C5-C6-F7 174°	0.023
4	H16-N1-C2-C3 -58°; N1-C2-C3-C4 -179°; C4-C5-C6-F7 -172°	0.025
5	H16-N1-C2-C3 -60°; N1-C2-C3-C4 61°; C4-C5-C6-F7 -179°	0.028

NC[C@H]1C[C@H](C(F)(F)F)CS[C@@]1(Cl)S(N)(=O)=O:

conformer	shape	ΔE (eV)
1	H18-N1-C2-C3 -77°; N1-C2-C3-C4 -62°; C4-C5-C6-F7 59°; S11-C12-S14-N15 -67°; C12-S14-N15-H28 -65°; C2 on C3 axial; C6 on C5 equatorial; Cl13 on C12 axial; S14 on C12 equatorial	0.000
2	H18-N1-C2-C3 -86°; N1-C2-C3-C4 52°; C4-C5-C6-F7 179°; S11-C12-S14-N15 -70°; C12-S14-N15-H28 68°; C2 on C3 axial; C6 on C5 equatorial; Cl13 on C12 axial; S14 on C12 equatorial	0.049
3	H18-N1-C2-C3 153°; N1-C2-C3-C4 -42°; C4-C5-C6-F7 59°; S11-C12-S14-N15 -53°; C12-S14-N15-H28 58°; C2 on C3 equatorial; C6 on C5 axial; Cl13 on C12 equatorial; S14 on C12 axial; hydrogen bond N1-H···O17 2.13 Å	0.056
4	H18-N1-C2-C3 118°; N1-C2-C3-C4 148°; C4-C5-C6-F7 60°; S11-C12-S14-N15 170°; C12-S14-N15-H28 -85°; C2 on C3 axial; C6 on C5 equatorial; Cl13 on C12 axial; S14 on C12 equatorial; hydrogen bond N15-H···N1 2.11 Å	0.060
5	H18-N1-C2-C3 57°; N1-C2-C3-C4 54°; C4-C5-C6-F7 60°; S11-C12-S14-N15 -69°; C12-S14-N15-H28 123°; C2 on C3 axial; C6 on C5 equatorial; Cl13 on C12 axial; S14 on C12 equatorial	0.138

NC[C@H]1C[C@@H](C(F)(F)F)CS[C@]1(Cl)S(N)(=O)=O:

conformer	shape	ΔE (eV)
1	H18-N1-C2-C3 -167°; N1-C2-C3-C4 170°; C4-C5-C6-F7 61°; S11-C12-S14-N15 155°; C12-S14-N15-H28 59°; C2 on C3 equatorial; C6 on C5 equatorial; Cl13 on C12 axial; S14 on C12 equatorial; hydrogen bond N15-H···N1 1.92 Å	0.000
2	H18-N1-C2-C3 110°; N1-C2-C3-C4 149°; C4-C5-C6-F7 61°; S11-C12-S14-N15 -79°; C12-S14-N15-H28 -65°; C2 on C3 equatorial; C6 on C5 equatorial; Cl13 on C12 axial; S14 on C12 equatorial; hydrogen bond N1-H···O16 2.22 Å; hydrogen bond N15-H···N1 2.06 Å	0.030
3	H18-N1-C2-C3 -165°; N1-C2-C3-C4 71°; C4-C5-C6-F7 -54°; S11-C12-S14-N15 55°; C12-S14-N15-H28 70°	0.090
4	H18-N1-C2-C3 -163°; N1-C2-C3-C4 66°; C4-C5-C6-F7 61°; S11-C12-S14-N15 48°; C12-S14-N15-H28 68°; C2 on C3 equatorial; C6 on C5 equatorial; Cl13 on C12 axial; S14 on C12 equatorial	0.095

NC[C@H]1C[C@@H](C(F)(F)F)CS[C@@]1(Cl)S(N)(=O)=O:

conformer	shape	ΔE (eV)
1	H18-N1-C2-C3 -162°; N1-C2-C3-C4 171°; C4-C5-C6-F7 -60°; S11-C12-S14-N15 -51°; C12-S14-N15-H28 -71°; C2 on C3 equatorial; C6 on C5 equatorial; Cl13 on C12 equatorial; S14 on C12 axial	0.000
2	H18-N1-C2-C3 173°; N1-C2-C3-C4 -50°; C4-C5-C6-F7 -59°; S11-C12-S14-N15 -169°; C12-S14-N15-H28 -80°; C2 on C3 equatorial; C6 on C5 equatorial; Cl13 on C12 equatorial; S14 on C12 axial; hydrogen bond N15-H···N1 1.99 Å	0.045
3	H18-N1-C2-C3 -121°; N1-C2-C3-C4 -51°; C4-C5-C6-F7 61°; S11-C12-S14-N15 78°; C12-S14-N15-H28 -145°; C2 on C3 equatorial; C6 on C5 equatorial; Cl13 on C12 equatorial; S14 on C12 axial; hydrogen bond N15-H···N1 2.19 Å	0.123
4	H18-N1-C2-C3 -51°; N1-C2-C3-C4 -177°; C4-C5-C6-F7 -174°; S11-C12-S14-N15 -155°; C12-S14-N15-H28 80°; hydrogen bond N15-H···N1 1.93 Å	0.167
5	H18-N1-C2-C3 -162°; N1-C2-C3-C4 68°; C4-C5-C6-F7 67°; S11-C12-S14-N15 -46°; C12-S14-N15-H28 69°	0.185

NC[C@H]1C[C@H](/C=C/c2ccccc2)CCC[C@H]([N+](=O)[O-])[C@H]1NO:

conformer	shape	ΔE (eV)
1	H24-N1-C2-C3 -66°; N1-C2-C3-C4 164°; C4-C5-C6-C7 121°; C6-C7-C8-C9 -179°; C16-C17-N18-O19 -78°; hydrogen bond N22-H···N1 2.17 Å	0.000
2	H24-N1-C2-C3 84°; N1-C2-C3-C4 -64°; C4-C5-C6-C7 -127°; C6-C7-C8-C9 -157°; C16-C17-N18-O19 -118°; hydrogen bond N22-H···N1 2.15 Å	0.003
3	H24-N1-C2-C3 85°; N1-C2-C3-C4 -64°; C4-C5-C6-C7 102°; C6-C7-C8-C9 -6°; C16-C17-N18-O19 -115°; hydrogen bond N22-H···N1 2.15 Å	0.007
4	H24-N1-C2-C3 -63°; N1-C2-C3-C4 149°; C4-C5-C6-C7 122°; C6-C7-C8-C9 10°; C16-C17-N18-O19 -102°; hydrogen bond O23-H···N1 1.86 Å	0.009
5	H24-N1-C2-C3 -69°; N1-C2-C3-C4 67°; C4-C5-C6-C7 107°; C6-C7-C8-C9 -169°; C16-C17-N18-O19 97°	0.064

NC[C@H]1C[C@H](/C=C/c2ccccc2)CCC[C@H]([N+](=O)[O-])[C@@H]1NO:

conformer	shape	ΔE (eV)
1	H24-N1-C2-C3 160°; N1-C2-C3-C4 -65°; C4-C5-C6-C7 -125°; C6-C7-C8-C9 -164°; C16-C17-N18-O19 -55°	0.000
2	H24-N1-C2-C3 -164°; N1-C2-C3-C4 -58°; C4-C5-C6-C7 -115°; C6-C7-C8-C9 -20°; C16-C17-N18-O19 -55°; hydrogen bond N22-H···N1 2.15 Å	0.014
3	H24-N1-C2-C3 64°; N1-C2-C3-C4 -77°; C4-C5-C6-C7 -123°; C6-C7-C8-C9 17°; C16-C17-N18-O19 -31°	0.025
4	H24-N1-C2-C3 -160°; N1-C2-C3-C4 -71°; C4-C5-C6-C7 132°; C6-C7-C8-C9 178°; C16-C17-N18-O19 -150°; hydrogen bond N22-H···O19 2.26 Å	0.047
5	H24-N1-C2-C3 -81°; N1-C2-C3-C4 60°; C4-C5-C6-C7 117°; C6-C7-C8-C9 -171°; C16-C17-N18-O19 -58°	0.139